# Enthalpies of homolysis, calculated (gas phase, 298.15 K, machine-learned potential, ±0.5 kcal/mol)

## O=Cc1ccc(F)o1

bond	radicals formed	enthalpy of homolysis (kcal/mol)
C-C	[CH]=O (formyl radical) + Fc1cc[c]o1	107.7
C-F	O=Cc1cc[c]o1 + [F] (fluorine atom)	130.6
C-H	O=[C]c1ccc(F)o1 + [H] (hydrogen atom)	91.0
C-H	O=Cc1[c]cc(F)o1 + [H] (hydrogen atom)	120.7
C-H	O=Cc1c[c]c(F)o1 + [H] (hydrogen atom)	122.1

## COC=CC(O)C(C)(C)C

bond	radicals formed	enthalpy of homolysis (kcal/mol)
C-O	[CH3] (methyl radical) + CC(C)(C)C(O)C=C[O]	61.1
C-O	C[O] (methoxy radical) + [CH]=CC(O)C(C)(C)C	101.4
C-C	[CH]=COC + CC(C)(C)[CH]O	99.3
C-O	COC=C[CH]C(C)(C)C + [OH] (hydroxyl radical)	85.3
C-C	COC=C[CH]O + C[C](C)C (tert-butyl radical)	67.5
C-C	COC=CC(O)[C](C)C + [CH3] (methyl radical)	88.0
C-H	[CH2]OC=CC(O)C(C)(C)C + [H] (hydrogen atom)	98.5
C-H	CO[C]=CC(O)C(C)(C)C + [H] (hydrogen atom)	109.9
C-H	COC=[C]C(O)C(C)(C)C + [H] (hydrogen atom)	110.4
C-H	COC=C[C](O)C(C)(C)C + [H] (hydrogen atom)	78.9
O-H	COC=CC([O])C(C)(C)C + [H] (hydrogen atom)	105.9
C-H	[CH2]C(C)(C)C(O)C=COC + [H] (hydrogen atom)	101.9